## Heats of reaction, computed (gas phase, 298.15 K, ±0.02 eV)

| reaction | reaction enthalpy (eV) |
| --- | --- |
| NC(=O)CC=CCF + BrBr ⇌ NC(=O)CC(Br)C(Br)CF | -1.267 |
| NC(=O)CC=CCF + Cl ⇌ NC(=O)CC(Cl)CCF | -0.741 |
| NC(=O)CC=CCF + ClCl ⇌ NC(=O)CC=CC(F)Cl + Cl | -1.314 |
| NC(=O)CC=CCF + C=CC=C ⇌ NC(=O)CC1CC=CCC1CF | -1.769 |
| CCOS(C)(=O)=O + ClCl ⇌ CC(Cl)OS(C)(=O)=O + Cl | -1.356 |
| CCOS(C)(=O)=O + ClCl ⇌ CS(=O)(=O)OCCCl + Cl | -1.135 |
| CCOS(C)(=O)=O + C ⇌ CC + COS(C)(=O)=O | 0.260 |
| CCOS(C)(=O)=O + O ⇌ CCO + CS(=O)(=O)O | 0.218 |
| CC(C)(CO)C(=O)O ⇌ CC(C)(C=O)C(=O)O + [H][H] | 0.921 |
| CC(C)(CO)C(=O)O + C ⇌ CC(C)(C)C(=O)O + CO | 0.332 |
| CC(C)(CO)C(=O)O ⇌ CC(C)CO + O=C=O | -0.145 |
| CC(C)(CO)C(=O)O + C ⇌ CC(C)C(=O)O + CCO | 0.285 |
| C=CN(C)CC1CCC1 + [H][H] ⇌ C=CN(C)CCCCC | -1.465 |
| C=CN(C)CC1CCC1 + Cl ⇌ CN(CCCl)CC1CCC1 | -0.343 |
| C=CN(C)CC1CCC1 + BrBr ⇌ CN(CC1CCC1)C(Br)CBr | -1.311 |
| C=CN(C)CC1CCC1 + C ⇌ C=CN(C)C + CC1CCC1 | 0.191 |